**Bonds broken and formed (computed, isolated molecules, 298.15 K, bond dissociation enthalpies in kcal/mol, machine-learned potential, ±0.5 kcal/mol)**

CCC=NCC(C)C + hydrogen bromide, Br -> CC(C)CN=CBr + ethane, CC; broken C-C in CCC=NCC(C)C 89.5, Br-H in hydrogen bromide, Br 87.2; formed C-Br in CC(C)CN=CBr 72.4, C-H in ethane, CC 101.0; ΔH 176.7 - 173.4 = 3.3 kcal/mol

CC(=O)CC(=O)C=CCS(C)(=O)=O + chlorine, ClCl -> CC(=O)CC(=O)Cl + CS(=O)(=O)CC=CCl; broken C-C in CC(=O)CC(=O)C=CCS(C)(=O)=O 97.6, Cl-Cl in chlorine, ClCl 57.8; formed C-Cl in CC(=O)CC(=O)Cl 83.0, C-Cl in CS(=O)(=O)CC=CCl 96.0; ΔH 155.4 - 179.0 = -23.6 kcal/mol